**Computed heats of reaction (isolated molecules, 298.15 K, machine-learned potential, ±3 kJ/mol)**

{"reaction": "CC(=O)OC(=O)CC(F)F + C = CC(=O)OC=O + CCC(F)F", "delta_h_kj_per_mol": 17.2}